## Geometry and vibrations (calculated, isolated molecules, Å, at the energy minimum)

### C[C@H](F)c1nc(C(F)F)nc(C(F)(F)F)n1, C7H5F6N3

Vibrational wavenumbers, cm⁻¹: 9, 20, 23, 81, 112, 123, 128, 138, 232, 251, 265, 291, 306, 348, 376, 386, 433, 499, 538, 578, 598, 649, 722, 733, 754, 784, 871, 876, 941, 971, 1010, 1069, 1128, 1132, 1161, 1169, 1173, 1209, 1223, 1264, 1344, 1353, 1362, 1393, 1408, 1441, 1462, 1482, 1498, 1512, 1606, 1618, 3055, 3086, 3133, 3144, 3152
Zero-point energy: 344.7 kJ/mol
Entropy at 298.15 K (vibrations below 60 cm^-1 counted as 60): 509.1 J/(mol K)
Rotational constants (GHz): 0.506, 0.442, 0.267

21
C7H5F6N3
C -0.491 0.639 -0.304
N 0.739 -1.005 1.406
F 3.398 -0.068 1.683
H 0.326 1.301 -2.816
H -1.256 1.820 -3.423
H 2.596 1.759 1.668
C 2.346 0.737 1.942
F -2.004 -2.698 1.602
F 2.090 0.675 3.265
F -0.892 2.836 -1.053
F -1.158 -3.313 -0.283
H -1.007 0.133 -2.938
C -0.750 1.167 -2.717
C -0.322 -1.351 0.697
N -0.988 -0.589 -0.161
N 0.581 1.108 0.337
C -1.186 1.517 -1.311
C 1.138 0.245 1.176
C -0.877 -2.757 0.892
F -0.021 -3.536 1.530
H -2.261 1.381 -1.190

### C[C@H](N(C#N)C1CC1)[C@]1(NC[C@H]2C[C@H]2Br)CC[C@@H](N(C)O)C1, C16H27BrN4O

Vibrational wavenumbers, cm⁻¹: 21, 25, 27, 45, 56, 71, 74, 76, 114, 131, 146, 157, 174, 177, 204, 212, 233, 243, 260, 264, 282, 297, 300, 327, 346, 379, 394, 416, 422, 452, 457, 474, 498, 517, 547, 571, 590, 611, 624, 657, 755, 762, 791, 805, 830, 835, 839, 845, 867, 875, 905, 913, 914, 959, 968, 987, 992, 1013, 1023, 1041, 1049, 1055, 1060, 1069, 1079, 1083, 1087, 1092, 1109, 1130, 1135, 1139, 1146, 1164, 1165, 1182, 1196, 1199, 1202, 1216, 1223, 1230, 1250, 1252, 1260, 1280, 1288, 1296, 1307, 1320, 1348, 1350, 1358, 1361, 1368, 1398, 1407, 1410, 1418, 1434, 1449, 1467, 1489, 1491, 1492, 1495, 1500, 1508, 1509, 1512, 1516, 1519, 1524, 2266, 2977, 2990, 3010, 3036, 3045, 3046, 3054, 3069, 3083, 3101, 3111, 3116, 3122, 3128, 3135, 3144, 3149, 3153, 3154, 3159, 3166, 3214, 3238, 3244, 3256, 3463, 3836
Zero-point energy: 1111.6 kJ/mol
Entropy at 298.15 K (vibrations below 60 cm^-1 counted as 60): 680.3 J/(mol K)
Rotational constants (GHz): 0.283, 0.144, 0.112

49
C16H27BrN4O
Br 1.632 -4.394 0.245
N -1.495 0.606 -1.869
H -4.145 0.584 -1.807
H -1.102 2.077 4.268
C 3.696 -3.081 1.906
C 3.287 -3.469 0.522
H 1.386 1.312 0.989
H -1.944 0.163 -3.923
H 0.058 4.360 2.917
H 4.736 -3.198 2.172
H 2.209 -0.390 1.725
H -2.963 -1.604 -1.599
H 4.092 -1.445 0.451
C 2.015 -1.267 1.106
C -3.084 -1.200 -2.592
H -1.888 -0.089 2.481
H 2.990 -3.285 2.697
H -3.203 -1.928 -3.379
C 0.873 0.593 -2.593
H 0.546 0.534 -3.631
H 0.719 3.731 1.400
N 1.512 -0.840 -0.193
H 1.826 0.082 -2.492
H -0.676 -1.839 0.799
C 0.433 1.290 0.460
H -1.025 4.058 1.534
C -0.138 3.707 2.071
H -4.416 0.291 -3.588
C -0.173 -0.033 -1.681
H 4.031 -3.832 -0.166
C -0.874 -0.776 0.656
H -1.600 1.830 0.991
H -0.136 -0.262 2.638
C -2.324 0.049 -2.914
C -1.552 1.944 -1.791
C 0.238 -0.101 -0.192
N -1.628 3.100 -1.686
C -0.695 1.447 1.482
H -1.828 -0.682 0.137
N -0.306 2.345 2.562
C -0.942 0.020 1.956
H 1.311 -1.901 1.659
H 1.021 1.644 -2.347
O -1.455 2.411 3.441
C 3.299 -2.021 0.909
C -3.804 0.117 -2.718
H 0.454 2.095 -0.270
H -0.348 -1.067 -1.994
H 1.382 -1.684 -0.745

### C[C@H](N(C#N)C1CC1)[C@]1(NC[C@H]2C[C@@H]2Br)CC[C@@H](N(C)O)C1, C16H27BrN4O

Vibrational wavenumbers, cm⁻¹: 12, 26, 29, 44, 51, 58, 74, 86, 101, 115, 137, 149, 166, 170, 194, 214, 223, 233, 259, 282, 291, 309, 336, 342, 379, 385, 402, 420, 425, 438, 463, 483, 497, 521, 528, 563, 610, 637, 640, 689, 697, 747, 757, 788, 795, 836, 849, 850, 867, 878, 899, 915, 933, 956, 964, 976, 989, 1008, 1010, 1027, 1042, 1049, 1056, 1062, 1066, 1069, 1085, 1091, 1118, 1122, 1140, 1142, 1147, 1152, 1164, 1172, 1193, 1201, 1201, 1212, 1232, 1240, 1254, 1262, 1274, 1281, 1296, 1307, 1311, 1337, 1342, 1352, 1370, 1374, 1386, 1396, 1401, 1405, 1414, 1422, 1444, 1469, 1477, 1485, 1488, 1493, 1497, 1500, 1503, 1506, 1507, 1511, 1515, 2265, 3000, 3002, 3005, 3047, 3048, 3052, 3068, 3076, 3080, 3112, 3122, 3125, 3126, 3130, 3133, 3141, 3145, 3151, 3151, 3158, 3164, 3183, 3237, 3240, 3254, 3559, 3814
Zero-point energy: 1111.6 kJ/mol
Entropy at 298.15 K (vibrations below 60 cm^-1 counted as 60): 681.8 J/(mol K)
Rotational constants (GHz): 0.379, 0.127, 0.115

49
C16H27BrN4O
H -0.888 -3.076 2.765
C 3.206 0.782 -0.939
C 0.737 -0.299 0.874
H -3.187 -3.101 1.246
H -2.907 -2.148 -0.211
H -4.324 1.544 2.659
H 5.366 0.953 -1.380
C 0.691 1.047 -1.301
C 4.393 1.295 -1.695
H -0.013 -3.303 -0.463
H -0.993 1.971 -2.293
H 0.178 -1.437 -1.885
H 0.118 -0.208 1.764
C -2.449 0.361 2.688
C -1.260 1.890 0.967
H 1.348 -2.293 1.577
H -1.937 0.945 -0.722
H 1.609 0.337 1.018
C 2.116 -0.302 -2.735
H 4.068 2.514 0.147
H 0.923 1.950 -0.731
H -0.344 0.565 -3.148
N 2.010 0.511 -1.688
H -1.492 -1.234 -1.400
C -0.173 -2.325 0.006
H 2.997 2.957 -1.263
O -0.812 -3.486 1.899
C 3.623 2.215 -0.790
C -3.546 1.134 2.033
H -3.858 0.775 1.063
Br -2.494 0.052 4.576
H -1.508 2.825 0.453
C -0.108 0.108 -0.360
H 4.268 1.424 -2.760
H 3.407 0.115 -0.111
H -0.232 1.994 1.319
C -2.166 1.730 2.170
C -0.469 -1.237 -1.031
H 1.916 -1.878 -0.043
H -2.042 -0.487 2.155
N -1.242 -2.431 1.007
C 1.087 -1.771 0.661
N 2.207 -1.001 -3.662
H -2.346 -3.842 -0.132
H -2.078 2.509 2.916
C -2.489 -2.916 0.435
C -0.080 1.439 -2.553
H 0.525 2.096 -3.176
N -1.355 0.738 0.076

### C[C@H](N(C)[C@H](S)C#N)S(=O)(=O)c1nnn(CN)n1, C7H13N7O2S2

Vibrational wavenumbers, cm⁻¹: 20, 30, 40, 61, 75, 84, 102, 127, 133, 160, 189, 208, 220, 224, 237, 257, 262, 286, 302, 328, 334, 349, 388, 402, 450, 455, 474, 524, 571, 610, 634, 692, 730, 733, 765, 793, 829, 833, 889, 905, 963, 1030, 1040, 1042, 1079, 1100, 1119, 1147, 1160, 1168, 1184, 1192, 1227, 1254, 1266, 1298, 1326, 1349, 1368, 1371, 1397, 1408, 1411, 1415, 1418, 1461, 1468, 1491, 1493, 1504, 1509, 1518, 1677, 2279, 2673, 3000, 3054, 3080, 3095, 3110, 3126, 3137, 3138, 3143, 3175, 3534, 3627
Zero-point energy: 608.5 kJ/mol
Entropy at 298.15 K (vibrations below 60 cm^-1 counted as 60): 599.5 J/(mol K)
Rotational constants (GHz): 0.577, 0.243, 0.208

31
C7H13N7O2S2
C 1.405 0.274 -0.927
S 1.719 -0.199 0.786
N -2.316 -3.956 2.318
N -1.811 -0.669 2.202
C -2.614 -2.866 1.453
N -0.450 -1.840 0.901
H 2.521 1.047 -2.586
O 2.571 -1.345 0.802
C 2.700 0.784 -1.545
H 1.110 -0.666 -1.396
H -0.935 -0.096 -2.122
H -2.647 -3.204 0.422
H -1.522 1.559 -1.939
H -0.161 1.227 -3.028
H 3.073 1.663 -1.023
O 2.039 0.972 1.544
H -3.558 -2.405 1.725
C 0.097 -0.698 1.295
H 3.462 0.008 -1.503
S -0.976 3.272 0.240
N 1.081 3.963 -2.686
H -0.909 2.446 1.295
C -0.633 0.948 -2.080
N -0.713 0.036 2.082
H -1.441 -4.400 2.081
N -1.632 -1.765 1.485
C 0.822 3.369 -1.727
H -2.298 -3.679 3.288
N 0.244 1.139 -0.933
H 1.297 2.561 0.143
C 0.477 2.522 -0.568

### C[C@H](N(C)[C@@H](S)C#N)S(=O)(=O)c1nnn(CN)n1, C7H13N7O2S2

Vibrational wavenumbers, cm⁻¹: 17, 27, 38, 50, 71, 81, 112, 128, 139, 145, 197, 214, 233, 254, 260, 278, 298, 306, 327, 341, 351, 361, 386, 423, 438, 457, 484, 495, 527, 570, 648, 686, 724, 740, 764, 790, 820, 825, 892, 903, 984, 1027, 1041, 1051, 1077, 1084, 1129, 1146, 1153, 1165, 1175, 1225, 1230, 1257, 1271, 1292, 1324, 1349, 1357, 1368, 1388, 1408, 1410, 1415, 1426, 1461, 1467, 1492, 1498, 1503, 1518, 1524, 1674, 2279, 2670, 2991, 3006, 3061, 3110, 3112, 3128, 3143, 3151, 3159, 3178, 3534, 3630
Zero-point energy: 609.1 kJ/mol
Entropy at 298.15 K (vibrations below 60 cm^-1 counted as 60): 594.7 J/(mol K)
Rotational constants (GHz): 0.514, 0.257, 0.229

31
C7H13N7O2S2
S 1.450 1.283 -1.046
H 1.713 -0.650 -2.302
H -2.415 2.752 3.015
H -0.259 0.442 -3.192
C 2.175 -1.744 -0.056
H -0.702 -1.210 -2.736
O 2.779 1.167 -0.528
C 2.461 -3.009 -0.763
N 0.789 1.342 1.634
H 2.937 -1.021 -0.331
N -1.188 2.065 1.532
H -1.185 0.161 -1.720
H -0.125 -2.644 0.663
H -3.291 0.614 2.443
N -3.518 1.418 1.876
H -1.168 -1.651 -0.347
H -0.184 -2.936 -1.085
C 0.403 1.552 0.359
N -0.241 1.676 2.370
C 0.914 -0.364 -1.604
N 0.876 -1.202 -0.419
S 2.337 -2.043 1.732
C -0.397 -0.238 -2.356
H -2.825 3.299 1.372
N -0.841 2.003 0.260
C -0.213 -2.164 -0.309
O 1.128 2.257 -2.039
C -2.540 2.447 1.981
H -3.665 1.127 0.921
H 2.189 -0.743 2.033
N 2.605 -3.988 -1.361

### C[C@H](N(C)C)[C@]12CCOC[C@H]1[C@H](N)CCN2, C12H25N3O

Vibrational wavenumbers, cm⁻¹: 60, 91, 124, 140, 158, 169, 209, 234, 238, 246, 262, 282, 287, 298, 314, 333, 343, 359, 406, 419, 451, 468, 475, 479, 539, 559, 572, 648, 686, 714, 782, 816, 848, 866, 904, 918, 934, 947, 984, 992, 1017, 1023, 1034, 1051, 1057, 1068, 1080, 1099, 1106, 1120, 1130, 1141, 1158, 1170, 1182, 1184, 1209, 1226, 1227, 1249, 1265, 1278, 1302, 1308, 1319, 1342, 1364, 1378, 1380, 1388, 1391, 1396, 1409, 1414, 1419, 1428, 1430, 1444, 1471, 1479, 1486, 1494, 1496, 1499, 1502, 1510, 1512, 1516, 1518, 1520, 1527, 1654, 2939, 2951, 2961, 2991, 3010, 3019, 3037, 3038, 3040, 3046, 3068, 3073, 3076, 3088, 3091, 3094, 3104, 3106, 3116, 3122, 3136, 3152, 3485, 3493, 3570
Zero-point energy: 991.3 kJ/mol
Entropy at 298.15 K (vibrations below 60 cm^-1 counted as 60): 511.7 J/(mol K)
Rotational constants (GHz): 0.694, 0.497, 0.389

41
C12H25N3O
N 1.109 0.759 0.864
H 1.565 -1.140 -2.620
H 0.550 -0.342 -3.830
C -0.076 -1.618 2.391
N -2.540 0.808 0.907
H -1.322 2.282 2.655
C -1.557 0.295 1.868
H -1.378 -1.520 0.727
H -0.128 1.132 3.237
H -2.055 -0.139 2.746
N 0.784 0.709 -1.982
C 1.363 -1.458 -0.035
C 1.846 -2.140 1.227
H 2.217 -1.035 -0.568
H -0.673 -1.802 -2.041
H 1.194 2.386 -3.153
H -3.154 0.060 0.608
H -0.253 2.370 0.466
H 0.909 -2.220 -0.672
H -3.129 1.496 1.361
C 0.364 1.960 -2.590
H -0.864 -2.074 2.990
C 0.297 1.896 1.288
C -1.175 -0.861 -1.820
C -0.710 -0.825 1.244
H 2.394 -1.433 1.858
H -1.531 -0.445 -2.763
H -0.922 0.984 -0.851
H -0.482 1.833 -3.284
C 0.354 -0.332 0.232
H -2.053 -1.082 -1.219
H 0.507 -0.949 3.033
O 0.748 -2.672 1.948
H 0.072 2.672 -1.821
H 0.971 2.648 1.700
C -0.275 0.151 -1.114
H 2.495 -2.980 0.989
C -0.684 1.448 2.354
H 1.774 1.076 0.166
C 1.281 -0.175 -3.026
H 2.167 0.278 -3.472